**Tautomers (computed, gas phase, 298.15 K, ±1.4 kJ/mol)**

tautomer A: tautomer B; ΔH (A to B) (kJ/mol); ΔG (A to B) (kJ/mol)
NC(=O)CC=CF: N=C(O)CC=CF; 46.3; 47.2
NC(=O)CC=CF: NC(O)=CC=CF; 75.1; 74.6